# Calculated tautomeric equilibria (gas phase, 298.15 K, ±1.4 kJ/mol)

tautomer A: tautomer B, ΔH (A to B) (kJ/mol), ΔG (A to B) (kJ/mol)
NC(O)=CCC=O: NC(=O)CC=CO, -66, -67
N=C(O)CC=CO: NC(=O)CC=CO, -60, -61
NC(=O)CCC=O: NC(=O)CC=CO, 24, 25
N=C(O)CCC=O: NC(=O)CC=CO, -30, -27
N=CCCC(F)(F)F: NC=CCC(F)(F)F, 7, 8
N=CCCC1CC1: NC=CCC1CC1, 8, 9
N=CCCS: NC=CCS, -2, -1
NC=CC=[N+]([O-])O: NC=CC[N+](=O)[O-], -33, -32
N=CCC[N+](=O)[O-]: NC=CC[N+](=O)[O-], -2, -1
N=CCC=[N+]([O-])O: NC=CC[N+](=O)[O-], -61, -57
N=C(O)C=CCN: NCC=CC(N)=O, -45, -48
N=C(O)CC=CCN: NCC=CCC(N)=O, -52, -48
NCC=CC=C(N)O: NCC=CCC(N)=O, -84, -79
O=C(O)C=CC=C(O)O: O=C(O)C=CCC(=O)O, -71, -73